Calculated conformers (gas phase, atoms numbered as in the SMILES, hydrogens last, from a machine-learned potential, ±0.4 kJ/mol)

**CS(=O)(=O)[C@@H]1NC[C@@H]2OCC[C@@]21C(F)F**

conformer	shape	relative energy (kJ/mol)
1	C1-S2-C5-N6 -72°; C11-C12-C13-F14 54°	0.00
2	C1-S2-C5-N6 -57°; C11-C12-C13-F14 176°	9.65
3	C1-S2-C5-N6 -162°; C11-C12-C13-F14 -65°	17.51

**CS(=O)(=O)[C@@H]1NC[C@@H]2OCC[C@]21C(F)F**

conformer	shape	relative energy (kJ/mol)
1	C1-S2-C5-N6 54°; C11-C12-C13-F14 66°	0.00
2	C1-S2-C5-N6 176°; C11-C12-C13-F14 55°	4.87
3	C1-S2-C5-N6 42°; C11-C12-C13-F14 -165°	5.83
4	C1-S2-C5-N6 -68°; C11-C12-C13-F14 -57°	6.10

**CS(=O)(=O)[C@@H]1NC[C@H]2OCC[C@@]12C(F)F**

conformer	shape	relative energy (kJ/mol)
1	C1-S2-C5-N6 -156°; C11-C12-C13-F14 -53°	0.00
2	C1-S2-C5-N6 -152°; C11-C12-C13-F14 -50°	1.22
3	C1-S2-C5-N6 -53°; C11-C12-C13-F14 -61°	5.91
4	C1-S2-C5-N6 -67°; C11-C12-C13-F14 -168°	6.78
5	C1-S2-C5-N6 -167°; C11-C12-C13-F14 70°	11.32

**O=Cc1nc2ccc([N+](=O)[O-])cc2[nH]1**

conformer	shape	relative energy (kJ/mol)
1	O1-C2-C3-N4 -180°; C7-C8-N9-O10 179°	0.00
2	O1-C2-C3-N4 0°; C7-C8-N9-O10 -179°	28.35